Calculated oxidation of the C(=O)-H group with hydrogen peroxide with OO by substituent (gas phase, 298.15 K, machine-learned potential, ±0.03 eV):

substituent	molecule	product	reaction enthalpy (eV)
trifluoromethoxy	O=CC(COC(F)(F)F)c1ccncc1	O=C(O)C(COC(F)(F)F)c1ccncc1 + O	-3.831
isopropenyl	C=C(C)CC(C=O)c1ccncc1	C=C(C)CC(C(=O)O)c1ccncc1 + O	-3.825
hydroxy	O=CC(CO)c1ccncc1	O=C(O)C(CO)c1ccncc1 + O	-3.825
cyano	N#CCC(C=O)c1ccncc1	N#CCC(C(=O)O)c1ccncc1 + O	-3.800
4-methoxyphenyl	COc1ccc(CC(C=O)c2ccncc2)cc1	COc1ccc(CC(C(=O)O)c2ccncc2)cc1 + O	-3.811
H	CC(C=O)c1ccncc1	CC(C(=O)O)c1ccncc1 + O	-3.819